Computed positions (Å), relaxed molecules. Atoms in no particular order

atom x y z
C1 1.59 -2.17 0.85
C2 -2.14 0.46 -1.12
H3 -3.14 0.14 -1.38
H4 0.34 2.46 -2.29
H5 1.42 1.66 -0.22
H6 -2.05 -0.67 0.70
N7 2.46 -1.40 0.24
C8 -1.46 1.34 -1.95
Cl9 -2.21 1.89 -3.40
C10 -0.24 0.44 0.39
C11 -0.18 1.78 -1.63
C12 0.51 -1.58 1.62
C13 0.40 -0.06 1.66
H14 -0.21 0.18 2.52
H15 1.72 -3.23 0.74
C16 -1.53 0.02 0.05
H17 1.38 0.40 1.78
C18 0.42 1.32 -0.46
O19 -0.30 -2.29 2.18
N20 3.19 -0.71 -0.28

SMILES: [N-]=[N+]=CC(=O)Cc1ccc(Cl)cc1


atom x y z
C1 -1.14 0.52 -1.92
H2 2.76 -0.64 0.64
H3 1.52 -1.79 1.19
H4 -2.10 0.93 -1.61
H5 0.09 -1.09 -1.11
H6 1.10 2.67 -0.52
H7 2.56 1.76 2.81
C8 -0.57 -0.29 -0.73
H9 -1.84 -2.39 1.77
P10 0.85 0.50 1.70
H11 0.60 1.42 -2.90
H12 -1.98 -2.57 -1.33
H13 2.76 1.91 1.05
H14 -2.26 -0.21 0.65
H15 -0.45 -2.72 0.64
C16 -2.33 -2.16 -0.39
H17 1.50 2.83 1.91
H18 -1.30 -0.09 -2.80
C19 2.03 1.89 1.87
C20 -0.15 1.68 -2.14
H21 -3.39 -2.26 -0.22
C22 0.29 0.74 -0.01
H23 2.60 -1.04 2.37
C24 0.50 1.81 -0.79
C25 2.05 -0.87 1.44
H26 -0.64 2.59 -2.47
C27 -1.64 -0.92 0.11
C28 -1.41 -2.24 0.79

SMILES: CP(C)C1=CCC[C@@H]1C1CC1